Computed conformers (gas phase, atoms numbered as in the SMILES, hydrogens last, machine-learned potential, ±0.4 kJ/mol)

CO/C=N\Cc1ccc(OC)cc1:

conformer: shape | ΔE (kJ/mol)
- 1: C1-O2-C3-N4 179°; C3-N4-C5-C6 177°; N4-C5-C6-C7 166°; C8-C9-O10-C11 179° | 0.0
- 2: C1-O2-C3-N4 -179°; C3-N4-C5-C6 85°; N4-C5-C6-C7 -105°; C8-C9-O10-C11 179° | 0.3
- 3: C1-O2-C3-N4 179°; C3-N4-C5-C6 87°; N4-C5-C6-C7 65°; C8-C9-O10-C11 179° | 0.4

CCO[C@@H]1CCC[C@H](F)C1:

- 1: C1-C2-O3-C4 177°; C2-O3-C4-C5 -163°; O3 on C4 equatorial; F9 on C8 equatorial | 0.0
- 2: C1-C2-O3-C4 84°; C2-O3-C4-C5 -154°; O3 on C4 equatorial; F9 on C8 equatorial | 4.8
- 3: C1-C2-O3-C4 -174°; C2-O3-C4-C5 70°; O3 on C4 equatorial; F9 on C8 equatorial | 8.2
- 4: C1-C2-O3-C4 70°; C2-O3-C4-C5 37°; O3 on C4 equatorial; F9 on C8 equatorial | 19.1
- 5: C1-C2-O3-C4 174°; C2-O3-C4-C5 -173° | 21.6

NC[C@@H](N)C(=O)OCS:

- 1: H10-N1-C2-C3 69°; N1-C2-C3-N4 60°; C2-C3-N4-H15 77°; C2-C3-C5-O6 -97°; C3-C5-O7-C8 -174° | 0.0
- 2: H10-N1-C2-C3 -86°; N1-C2-C3-N4 -66°; C2-C3-N4-H15 167°; C2-C3-C5-O6 -141°; C3-C5-O7-C8 175° | 1.2
- 3: H10-N1-C2-C3 -82°; N1-C2-C3-N4 55°; C2-C3-N4-H15 170°; C2-C3-C5-O6 26°; C3-C5-O7-C8 -177° | 8.5
- 4: H10-N1-C2-C3 -177°; N1-C2-C3-N4 170°; C2-C3-N4-H15 -169°; C2-C3-C5-O6 -88°; C3-C5-O7-C8 -179° | 10.3

C=C[C@@H](NC(=O)c1ccccc1)C(F)(F)F:

- 1: C1-C2-C3-N4 14°; C2-C3-N4-C5 -115°; C3-N4-C5-O6 -2°; N4-C5-C7-C8 -156°; C2-C3-C13-F14 54° | 0.0
- 2: C1-C2-C3-N4 11°; C2-C3-N4-C5 -131°; C3-N4-C5-O6 3°; N4-C5-C7-C8 -23°; C2-C3-C13-F14 56° | 0.8
- 3: C1-C2-C3-N4 108°; C2-C3-N4-C5 -92°; C3-N4-C5-O6 -7°; N4-C5-C7-C8 23°; C2-C3-C13-F14 175° | 2.7
- 4: C1-C2-C3-N4 -117°; C2-C3-N4-C5 -120°; C3-N4-C5-O6 -1°; N4-C5-C7-C8 25°; C2-C3-C13-F14 -64° | 6.3

OCNc1nnc(SC(F)F)cc1C(F)(F)F:

- 1: H18-O1-C2-N3 -72°; O1-C2-N3-C4 64°; C2-N3-C4-N5 5°; N6-C7-S8-C9 -8°; C7-S8-C9-F10 -76°; hydrogen bond O1-H···N5 2.27 Å | 0.0
- 2: H18-O1-C2-N3 -72°; O1-C2-N3-C4 64°; C2-N3-C4-N5 5°; N6-C7-S8-C9 29°; C7-S8-C9-F10 71°; hydrogen bond O1-H···N5 2.28 Å | 0.5
- 3: H18-O1-C2-N3 72°; O1-C2-N3-C4 -64°; C2-N3-C4-N5 -4°; N6-C7-S8-C9 112°; C7-S8-C9-F10 -56°; hydrogen bond O1-H···N5 2.28 Å | 4.5

Nc1ccc(C[C@@H]([SiH3])N=O)cc1:

- 1: H13-N1-C2-C3 27°; C4-C5-C6-C7 74°; C5-C6-C7-Si8 63°; C6-C7-N9-O10 -17° | 0.0
- 2: H13-N1-C2-C3 27°; C4-C5-C6-C7 -79°; C5-C6-C7-Si8 169°; C6-C7-N9-O10 -20° | 1.7
- 3: H13-N1-C2-C3 27°; C4-C5-C6-C7 86°; C5-C6-C7-Si8 173°; C6-C7-N9-O10 142° | 2.8
- 4: H13-N1-C2-C3 27°; C4-C5-C6-C7 73°; C5-C6-C7-Si8 56°; C6-C7-N9-O10 138° | 2.8
- 5: H13-N1-C2-C3 -27°; C4-C5-C6-C7 103°; C5-C6-C7-Si8 -43°; C6-C7-N9-O10 147° | 4.3